# Electron affinities of radicals (calculated, isolated molecules, 298.15 K, ±0.5 kcal/mol)

radical: anion | electron affinity (kcal/mol)
[O]CCC1CCOCC1: [O-]CCC1CCOCC1 | 46.4
[O]CCC1CCS1: [O-]CCC1CCS1 | 48.0
[O]CCC1CCSC1: [O-]CCC1CCSC1 | 49.1
[O]CCC1CCSCC1: [O-]CCC1CCSCC1 | 47.8